**Deprotonation enthalpies, calculated (gas phase, 298.15 K, from a machine-learned potential, ±2 kJ/mol)**

C=CCNC(=O)OC:

ion formed: atom, deprotonation enthalpy (kJ/mol)
C=CC[N-]C(=O)OC: N, 1497.1

C=CCNC(=O)OCBr:

C=CC[N-]C(=O)OCBr: N, 1446.4

C=CCNC(=O)OCC#N:

C=CC[N-]C(=O)OCC#N: N, 1453.0
C=CCNC(=O)O[CH-]C#N: C, 1536.1

C=CCNC(=O)OCC(=O)O:

C=CCNC(=O)OCC(=O)[O-]: O, 1401.5
C=CC[N-]C(=O)OCC(=O)O: N, 1423.9
C=CCNC(=O)O[CH-]C(=O)O: C, 1523.4

C=CCNC(=O)OCC1CC1:

C=CC[N-]C(=O)OCC1CC1: N, 1497.1

C=CCNC(=O)OCC=O:

C=CC[N-]C(=O)OCC=O: N, 1459.8
C=CCNC(=O)O[CH-]C=O: C, 1494.9

C=CCNC(=O)OCCN:

C=CC[N-]C(=O)OCCN: N, 1484.2
C=CCNC(=O)OCC[NH-]: N, 1637.1

C=CCNC(=O)OCCO:

C=CC[N-]C(=O)OCCO: N, 1465.4
C=CCNC(=O)OCC[O-]: O, 1559.4